Computed geometry and vibrations of NS(=O)(=O)[C@@H]1CCCC[C@@H]2[C@H]1NCSC[C@H]2SCC1CCCCC1, C17H32N2O2S3 (isolated molecules, Å, at the energy minimum)

Vibrational wavenumbers, cm⁻¹: 11, 23, 35, 46, 53, 65, 95, 105, 118, 122, 142, 152, 187, 198, 218, 229, 237, 242, 252, 278, 285, 294, 306, 319, 331, 339, 356, 391, 420, 424, 427, 445, 450, 460, 482, 505, 513, 541, 554, 578, 611, 654, 686, 713, 737, 757, 761, 785, 801, 810, 819, 830, 840, 861, 862, 878, 892, 909, 914, 925, 940, 947, 963, 986, 986, 1023, 1042, 1052, 1054, 1072, 1086, 1088, 1091, 1105, 1109, 1124, 1127, 1130, 1137, 1148, 1162, 1168, 1185, 1195, 1198, 1212, 1220, 1224, 1253, 1265, 1277, 1278, 1286, 1291, 1295, 1301, 1309, 1319, 1332, 1340, 1342, 1344, 1351, 1356, 1367, 1373, 1383, 1384, 1387, 1390, 1392, 1396, 1399, 1406, 1412, 1420, 1461, 1481, 1484, 1488, 1491, 1492, 1493, 1497, 1498, 1499, 1505, 1511, 1514, 1592, 2990, 3004, 3005, 3010, 3015, 3018, 3020, 3023, 3023, 3024, 3025, 3038, 3048, 3052, 3053, 3060, 3060, 3069, 3074, 3075, 3076, 3077, 3078, 3079, 3080, 3082, 3100, 3109, 3114, 3533, 3560, 3646
Zero-point energy: 1291.5 kJ/mol
Entropy at 298.15 K (vibrations below 60 cm^-1 counted as 60): 693.6 J/(mol K)
Rotational constants (GHz): 0.385, 0.099, 0.087

56
C17H32N2O2S3
N 3.793 -3.563 -1.068
S 4.287 -2.142 -1.750
O 5.716 -2.112 -1.710
O 3.580 -2.002 -2.984
C 3.678 -0.928 -0.581
C 4.284 -1.194 0.799
C 4.421 0.077 1.638
C 3.120 0.642 2.195
C 2.026 0.876 1.158
C 1.432 -0.428 0.603
C 2.143 -0.886 -0.684
N 1.739 -0.049 -1.808
C 0.743 -0.590 -2.707
S -0.338 -1.922 -2.061
C -0.786 -1.443 -0.349
C -0.079 -0.273 0.344
S -0.923 -0.033 1.951
C -1.923 1.433 1.588
C -3.017 1.257 0.541
C -3.656 2.608 0.222
C -4.745 2.473 -0.838
C -5.805 1.462 -0.412
C -5.172 0.114 -0.085
C -4.086 0.260 0.975
H 4.586 -4.131 -0.805
H 3.154 -4.051 -1.679
H 4.084 0.004 -0.984
H 5.282 -1.608 0.654
H 3.698 -1.950 1.325
H 4.915 0.838 1.027
H 5.094 -0.131 2.472
H 2.724 -0.034 2.958
H 3.342 1.584 2.701
H 2.417 1.491 0.339
H 1.229 1.451 1.631
H 1.549 -1.212 1.359
H 1.802 -1.901 -0.890
H 1.428 0.848 -1.466
H 1.220 -1.091 -3.550
H 0.138 0.231 -3.086
H -1.853 -1.236 -0.344
H -0.631 -2.344 0.248
H -0.257 0.647 -0.218
H -2.368 1.709 2.547
H -1.246 2.240 1.298
H -2.558 0.887 -0.386
H -2.890 3.314 -0.108
H -4.091 3.018 1.141
H -5.201 3.444 -1.033
H -4.290 2.142 -1.776
H -6.556 1.350 -1.195
H -6.323 1.839 0.475
H -4.731 -0.308 -0.994
H -5.933 -0.591 0.252
H -3.629 -0.706 1.199
H -4.535 0.619 1.909